# Vibrations of CO[C@H](O)[C@@H](O)CO, C4H10O4, computed (gas phase, harmonic)

Vibrational wavenumbers, cm⁻¹: 48, 107, 171, 185, 202, 273, 312, 358, 374, 402, 480, 560, 601, 658, 810, 846, 941, 982, 1018, 1083, 1115, 1138, 1179, 1188, 1219, 1238, 1275, 1326, 1379, 1390, 1398, 1423, 1447, 1478, 1494, 1498, 1510, 1524, 2988, 3023, 3025, 3053, 3109, 3120, 3156, 3680, 3779, 3788
Zero-point energy: 402.9 kJ/mol
Entropy at 298.15 K (vibrations below 60 cm^-1 counted as 60): 387.5 J/(mol K)
Rotational constants (GHz): 3.884, 1.357, 1.174